**Isomers, computed (gas phase, 298.15 K)**

**C10H18O (±0.2 kcal/mol)**

isomer: enthalpy above the lowest of these (kcal/mol)
CC(=O)C/C=C(/C)C(C)(C)C: 4.0
CC(=O)C/C=C(\C)C(C)(C)C: 0.0

**C10H11F3S (±0.6 kcal/mol)**

FC(F)(F)CSCCc1ccccc1: 2.8
Cc1ccc(CSCC(F)(F)F)cc1: 0.0

**C10H11N3O (±0.6 kcal/mol)**

CCCc1cccc(C(=O)N=[N+]=[N-])c1: 31.6
N#CCNC(=O)c1cccc(CN)c1: 5.6
N#CCC(=O)Nc1cccc(CN)c1: 2.0
N#Cc1cccc(C(=O)NCCN)c1: 0.0

**C16H26N6O (±0.3 kcal/mol)**

C#Cc1c(C)nnn1CN[C@H]1CNC[C@H]2N[C@@H](OC)CCC[C@H]21: 7.4
C#Cc1c(C)nnn1CN[C@H]1CNC[C@H]2N[C@@H](OC)CCC[C@@H]21: 5.4
C#Cc1c(C)nnn1CN[C@H]1CNC[C@H]2N[C@H](OC)CCC[C@@H]21: 3.7
C#Cc1c(C)nnn1CN[C@H]1CNC[C@H]2N[C@H](OC)CCC[C@H]21: 0.0

**C6H8N2O2 (±0.2 kcal/mol)**

C=C(C)/N=C\C=C/[N+](=O)[O-]: 5.2
C=C(C)/N=C\C=C\[N+](=O)[O-]: 2.5
C=C(C)/N=C/C=C\[N+](=O)[O-]: 2.2
C=C(C)/N=C/C=C/[N+](=O)[O-]: 0.0

**C10H8OS (±0.5 kcal/mol)**

CC#CC(=C=O)Cc1cccs1: 69.3
C#CCC(=O)/C=C/c1cccs1: 63.3
C=Cc1ccc2cc(S)oc2c1: 25.9
Sc1ccc(-c2ccccc2)o1: 19.0
Oc1ccc(-c2cccs2)cc1: 8.4
Oc1ccc2cccc(S)c2c1: 0.0

**C7H7ClO2 (±0.2 kcal/mol)**

C#CC/C(O)=C\C(=O)CCl: 8.1
C#CC/C(O)=C/C(=O)CCl: 0.0

**C8H12O3 (±0.2 kcal/mol)**

O=C1O[C@H](CO)C[C@H]1C1CC1: 0.1
O=C1O[C@H](CO)C[C@@H]1C1CC1: 0.0